# Tautomers (computed, isolated molecules, 298.15 K, machine-learned potential, ±1.4 kJ/mol)

| tautomer A | tautomer B | ΔH (A to B) (kJ/mol) | ΔG (A to B) (kJ/mol) |
| --- | --- | --- | --- |
| OC1=NCC(Br)C1 | O=C1CC(Br)CN1 | -44.5 | -45.2 |
| OC1=CC(Br)CN1 | O=C1CC(Br)CN1 | -91.7 | -91.8 |
| N=C1CC=C(O)S1 | Nc1ccc(O)s1 | -16.9 | -18.0 |
| N=C1CCC(=O)S1 | Nc1ccc(O)s1 | 61.0 | 58.7 |
| NC1=CCC(=O)S1 | Nc1ccc(O)s1 | 39.3 | 37.9 |
| C=COC(=C)O | C=COC(C)=O | -108.0 | -110.6 |
| N#CCCC(O)C=O | N#CCCC(=O)CO | -16.6 | -19.1 |
| N#CCCC(O)=CO | N#CCCC(=O)CO | -35.8 | -36.9 |
| N#CCC=C(O)CO | N#CCCC(=O)CO | -46.4 | -48.5 |
| NC1CC(O)=N1 | NC1CC(=O)N1 | -64.1 | -65.1 |
| NC1C=C(O)N1 | NC1CC(=O)N1 | -129.3 | -130.1 |
| C=CCC1CC=C(O)N1 | C=CCC1CCC(=O)N1 | -110.5 | -111.3 |
| C=CCC1CCC(O)=N1 | C=CCC1CCC(=O)N1 | -49.8 | -51.0 |